Conformers (calculated, gas phase, atoms numbered as in the SMILES, hydrogens last, machine-learned potential, ±0.4 kJ/mol)

O=C(O)[C@]12NCO[C@@]1(S)CS[C@H](Cl)C[C@@H]2F:

{"conformer": "1", "shape": "O1-C2-O3-H17 -2°; O1-C2-C4-N5 -171°; O7-C8-S9-H21 -178°", "relative_energy_kj_per_mol": 0.0}
{"conformer": "2", "shape": "O1-C2-O3-H17 2°; O1-C2-C4-N5 7°; O7-C8-S9-H21 177°", "relative_energy_kj_per_mol": 0.2}
{"conformer": "3", "shape": "O1-C2-O3-H17 4°; O1-C2-C4-N5 29°; O7-C8-S9-H21 -178°", "relative_energy_kj_per_mol": 2.6}
{"conformer": "4", "shape": "O1-C2-O3-H17 1°; O1-C2-C4-N5 -21°; O7-C8-S9-H21 37°", "relative_energy_kj_per_mol": 8.1}
{"conformer": "5", "shape": "O1-C2-O3-H17 173°; O1-C2-C4-N5 176°; O7-C8-S9-H21 -161°; hydrogen bond O3-H···N5 1.87 Å", "relative_energy_kj_per_mol": 9.7}

O=C(O)[C@]12OCN[C@H]1NC[C@H]1NCN[C@@H]12:

{"conformer": "1", "shape": "O1-C2-O3-H16 178°; O1-C2-C4-O5 80°; hydrogen bond O3-H···N14 1.69 Å", "relative_energy_kj_per_mol": 0.0}
{"conformer": "2", "shape": "O1-C2-O3-H16 178°; O1-C2-C4-O5 83°; hydrogen bond O3-H···N14 1.70 Å", "relative_energy_kj_per_mol": 4.0}
{"conformer": "3", "shape": "O1-C2-O3-H16 -178°; O1-C2-C4-O5 170°; hydrogen bond O3-H···O5 1.89 Å", "relative_energy_kj_per_mol": 8.3}
{"conformer": "4", "shape": "O1-C2-O3-H16 178°; O1-C2-C4-O5 179°; hydrogen bond O3-H···O5 1.89 Å", "relative_energy_kj_per_mol": 14.8}
{"conformer": "5", "shape": "O1-C2-O3-H16 175°; O1-C2-C4-O5 88°; hydrogen bond O3-H···N14 1.72 Å", "relative_energy_kj_per_mol": 19.9}

O=C(O)[C@]12OCN[C@H]1NC[C@@H]1NCN[C@@H]12:

{"conformer": "1", "shape": "O1-C2-O3-H16 -178°; O1-C2-C4-O5 171°; hydrogen bond O3-H···O5 1.92 Å; hydrogen bond N12-H···O1 2.21 Å", "relative_energy_kj_per_mol": 0.0}
{"conformer": "2", "shape": "O1-C2-O3-H16 -1°; O1-C2-C4-O5 164°", "relative_energy_kj_per_mol": 7.6}
{"conformer": "3", "shape": "O1-C2-O3-H16 2°; O1-C2-C4-O5 155°", "relative_energy_kj_per_mol": 12.2}
{"conformer": "4", "shape": "O1-C2-O3-H16 1°; O1-C2-C4-O5 160°; hydrogen bond N14-H···O1 2.26 Å", "relative_energy_kj_per_mol": 12.5}
{"conformer": "5", "shape": "O1-C2-O3-H16 -3°; O1-C2-C4-O5 -5°", "relative_energy_kj_per_mol": 16.7}